Computed geometry and vibrations of N[C@@H]1CN[C@@H]([C@H](O)S(N)(=O)=O)O1, C4H11N3O4S (gas phase, Å, at the energy minimum):

23
N[C@@H]1CN[C@@H]([C@H](O)S(N)(=O)=O)O1 C4H11N3O4S
N 1.097 2.114 2.233
C 0.835 0.983 1.418
C 2.091 0.362 0.826
N 1.636 -0.309 -0.387
C 0.525 0.493 -0.849
C -0.673 -0.290 -1.393
O -1.755 0.574 -1.577
S -1.223 -1.647 -0.323
N -2.544 -2.246 -1.062
O -1.655 -1.083 0.913
O -0.227 -2.675 -0.371
O 0.082 1.325 0.222
H 1.544 2.848 1.701
H 0.250 2.483 2.639
H 0.253 0.258 1.986
H 2.800 1.156 0.580
H 2.574 -0.339 1.500
H 1.337 -1.251 -0.172
H 0.835 1.164 -1.655
H -0.423 -0.756 -2.346
H -1.753 1.153 -0.801
H -3.274 -1.557 -1.177
H -2.331 -2.758 -1.905

Vibrational wavenumbers, cm⁻¹: 45, 69, 114, 146, 184, 200, 227, 258, 310, 329, 345, 392, 453, 463, 495, 510, 536, 558, 594, 609, 681, 700, 783, 827, 855, 871, 895, 961, 984, 1015, 1056, 1084, 1090, 1122, 1169, 1194, 1213, 1228, 1267, 1293, 1299, 1326, 1356, 1364, 1399, 1410, 1442, 1475, 1502, 1523, 1594, 1671, 3022, 3038, 3089, 3091, 3144, 3523, 3533, 3536, 3616, 3654, 3723
Zero-point energy: 116.4 kcal/mol
Entropy at 298.15 K (vibrations below 60 cm^-1 counted as 60): 448.7 J/(mol K)
Rotational constants (GHz): 1.546, 0.597, 0.567